## Calculated bonds broken and formed (gas phase, 298.15 K, bond dissociation enthalpies in kcal/mol, machine-learned potential, ±0.5 kcal/mol)

O=CCC(Cl)CC=O + CCl → CC(Cl)CC=O + O=CCCl
Broken: C-C in O=CCC(Cl)CC=O 80.6, C-Cl in CCl 83.6
Formed: C-C in CC(Cl)CC=O 89.3, C-Cl in O=CCCl 74.6
ΔH = 164.2 - 163.9 = 0.3 kcal/mol